# Reaction enthalpies from bond strengths, calculated (isolated molecules, 298.15 K, bond dissociation enthalpies in kJ/mol, ±2 kJ/mol)

CCCNC(=O)C(N)CO + hydrogen fluoride (F) → OCF + CCCNC(=O)CN: ΔH 43 kJ/mol
  broken: C-C in CCCNC(=O)C(N)CO 328, F-H in hydrogen fluoride (F) 570
  formed: C-F in OCF 488, C-H in CCCNC(=O)CN 367